**Conformers, computed (gas phase, atoms numbered as in the SMILES, hydrogens last, ±0.1 kcal/mol)**

CC(=O)N[C@H]1C(=O)OC[C@H]1[Si](C)(C)C:

conformer	shape	ΔE (kcal/mol)
1	C1-C2-N4-C5 -173°; C2-N4-C5-C6 169°; C9-C10-Si11-C12 57°	0.00
2	C1-C2-N4-C5 -171°; C2-N4-C5-C6 168°; C9-C10-Si11-C12 60°	0.03
3	C1-C2-N4-C5 170°; C2-N4-C5-C6 -45°; C9-C10-Si11-C12 -176°	2.82
4	C1-C2-N4-C5 -168°; C2-N4-C5-C6 153°; C9-C10-Si11-C12 -45°	3.43

CC(=O)N[C@H]1C(=O)OC[C@@H]1[Si](C)(C)C:

conformer	shape	ΔE (kcal/mol)
1	C1-C2-N4-C5 -169°; C2-N4-C5-C6 150°; C9-C10-Si11-C12 -72°	0.00
2	C1-C2-N4-C5 -167°; C2-N4-C5-C6 149°; C9-C10-Si11-C12 46°	0.10
3	C1-C2-N4-C5 173°; C2-N4-C5-C6 -54°; C9-C10-Si11-C12 -66°	3.92
4	C1-C2-N4-C5 -170°; C2-N4-C5-C6 172°; C9-C10-Si11-C12 -57°	4.16

O=C(O)c1cc(C2CC2)n[nH]1:

conformer	shape	ΔE (kcal/mol)
1	O1-C2-O3-H12 0°; O1-C2-C4-C5 -180°; C5-C6-C7-C8 -145°	0.00
2	O1-C2-O3-H12 0°; O1-C2-C4-C5 180°; C5-C6-C7-C8 34°	0.38
3	O1-C2-O3-H12 0°; O1-C2-C4-C5 0°; C5-C6-C7-C8 147°	0.92
4	O1-C2-O3-H12 0°; O1-C2-C4-C5 0°; C5-C6-C7-C8 -35°	1.24
5	O1-C2-O3-H12 -180°; O1-C2-C4-C5 -180°; C5-C6-C7-C8 -35°	4.99

NCCSSCC(N)=O:

conformer	shape	ΔE (kcal/mol)
1	H10-N1-C2-C3 74°; N1-C2-C3-S4 -60°; C2-C3-S4-S5 -68°; C3-S4-S5-C6 90°; S4-S5-C6-C7 46°	0.00
2	H10-N1-C2-C3 -62°; N1-C2-C3-S4 -61°; C2-C3-S4-S5 -65°; C3-S4-S5-C6 -83°; S4-S5-C6-C7 79°	1.97
3	H10-N1-C2-C3 -58°; N1-C2-C3-S4 61°; C2-C3-S4-S5 68°; C3-S4-S5-C6 83°; S4-S5-C6-C7 80°	2.21
4	H10-N1-C2-C3 169°; N1-C2-C3-S4 -179°; C2-C3-S4-S5 70°; C3-S4-S5-C6 85°; S4-S5-C6-C7 62°	2.35
5	H10-N1-C2-C3 -59°; N1-C2-C3-S4 177°; C2-C3-S4-S5 65°; C3-S4-S5-C6 -95°; S4-S5-C6-C7 -61°	2.45

O=C(OCC1CC1)[C@H](O)S:

conformer	shape	ΔE (kcal/mol)
1	O1-C2-O3-C4 7°; C2-O3-C4-C5 91°; O3-C4-C5-C6 -86°; O1-C2-C8-O9 29°; C2-C8-O9-H19 -29°; hydrogen bond O9-H···O1 2.16 Å	0.00
2	O1-C2-O3-C4 3°; C2-O3-C4-C5 175°; O3-C4-C5-C6 -81°; O1-C2-C8-O9 29°; C2-C8-O9-H19 -30°; hydrogen bond O9-H···O1 2.17 Å	0.48
3	O1-C2-O3-C4 0°; C2-O3-C4-C5 -95°; O3-C4-C5-C6 153°; O1-C2-C8-O9 16°; C2-C8-O9-H19 -28°; hydrogen bond O9-H···O1 2.14 Å	1.05
4	O1-C2-O3-C4 1°; C2-O3-C4-C5 178°; O3-C4-C5-C6 -82°; O1-C2-C8-O9 18°; C2-C8-O9-H19 -29°; hydrogen bond O9-H···O1 2.15 Å	1.24
5	O1-C2-O3-C4 2°; C2-O3-C4-C5 177°; O3-C4-C5-C6 35°; O1-C2-C8-O9 16°; C2-C8-O9-H19 -27°; hydrogen bond O9-H···O1 2.14 Å	2.03

CC(=O)Oc1ccc(N)nn1:

conformer	shape	ΔE (kcal/mol)
1	C1-C2-O4-C5 178°; C2-O4-C5-C6 61°; C7-C8-N9-H17 167°	0.00
2	C1-C2-O4-C5 20°; C2-O4-C5-C6 -137°; C7-C8-N9-H17 -167°	2.87